**Reaction enthalpies from bond strengths (computed, isolated molecules, 298.15 K, bond dissociation enthalpies in kcal/mol, from a machine-learned potential, ±0.6 kcal/mol)**

NC(=O)C1CCC(C(N)=O)CC1 + ClCl -> Cl + NC(=O)C1CCC(C(N)=O)C(Cl)C1: ΔH -31.9 kcal/mol
  broken: H-C in NC(=O)C1CCC(C(N)=O)CC1 99.8, Cl-Cl in ClCl 57.8
  formed: H-Cl in Cl 103.0, C-Cl in NC(=O)C1CCC(C(N)=O)C(Cl)C1 86.5